Distorted molecules: calculated positions (Å) and forces (kcal/mol/Å, ±0.2); atoms in the order of the SMILES, hydrogens last

# CCCOC(=S)CCO

Energy above the relaxed shape: 159.2 kcal/mol

| atom | x (Å) | y (Å) | z (Å) | Fx (kcal/mol/Å) | Fy (kcal/mol/Å) | Fz (kcal/mol/Å) |
| --- | --- | --- | --- | --- | --- | --- |
| C1 | 3.335 | -0.205 | 0.305 | -87.9 | 141.9 | -10.5 |
| C2 | 1.790 | -0.276 | 0.392 | 66.5 | 110.3 | 208.5 |
| C3 | 1.224 | 1.169 | 0.281 | -113.4 | -284.7 | -252.6 |
| O4 | -0.307 | 0.833 | 0.345 | 75.2 | 77.8 | 110.1 |
| C5 | -1.124 | 0.741 | -0.630 | -5.0 | -32.1 | 26.0 |
| S6 | -0.525 | 0.276 | -1.987 | 12.3 | -16.5 | -119.8 |
| C7 | -2.475 | 0.569 | -0.120 | -14.9 | -188.7 | -236.7 |
| C8 | -2.792 | -0.948 | 0.354 | 16.4 | 49.4 | -118.0 |
| O9 | -2.958 | -1.739 | -0.833 | -168.2 | -75.3 | 195.5 |
| H10 | 3.720 | -1.058 | 0.432 | 73.1 | -146.3 | 33.3 |
| H11 | 3.815 | 0.615 | 0.841 | -6.4 | -9.8 | 15.7 |
| H12 | 3.524 | 0.077 | -0.674 | 12.4 | 8.2 | -52.9 |
| H13 | 1.464 | -0.935 | -0.268 | -50.4 | -62.3 | -57.8 |
| H14 | 1.548 | -0.502 | 1.735 | 8.5 | -4.3 | -96.3 |
| H15 | 1.510 | 1.889 | 0.733 | 65.0 | 196.2 | 158.7 |
| H16 | 1.456 | 1.351 | -0.845 | -18.9 | 7.0 | 37.8 |
| H17 | -2.649 | 1.098 | 0.559 | -54.3 | 186.7 | 238.9 |
| H18 | -3.244 | 0.769 | -0.921 | 20.8 | -4.2 | 15.0 |
| H19 | -3.821 | -0.960 | 0.557 | -18.5 | 1.8 | 58.7 |
| H20 | -1.912 | -1.253 | 0.834 | 7.5 | -19.5 | 44.0 |
| H21 | -2.440 | -1.559 | -1.445 | 179.9 | 64.8 | -197.7 |

# FCC=C=CCc1ccccc1

Energy above the relaxed shape: 14.2 kcal/mol

| atom | x (Å) | y (Å) | z (Å) | Fx (kcal/mol/Å) | Fy (kcal/mol/Å) | Fz (kcal/mol/Å) |
| --- | --- | --- | --- | --- | --- | --- |
| F1 | -2.934 | 2.724 | -2.035 | 11.7 | -4.9 | -6.5 |
| C2 | -1.581 | 2.537 | -2.376 | -5.5 | 23.0 | 14.7 |
| C3 | -0.729 | 3.100 | -1.262 | -35.7 | 13.5 | -36.1 |
| C4 | 0.065 | 2.368 | -0.586 | 81.0 | -81.4 | 59.6 |
| C5 | 0.900 | 1.484 | 0.061 | -74.0 | 66.4 | -24.1 |
| C6 | 0.472 | 0.789 | 1.322 | 17.7 | -16.4 | 2.5 |
| C7 | 0.442 | -0.703 | 1.075 | 2.4 | -5.4 | -5.1 |
| C8 | -0.544 | -1.290 | 0.290 | -33.4 | 104.0 | 8.6 |
| C9 | -0.602 | -2.584 | 0.052 | -0.5 | -109.4 | -13.9 |
| C10 | 0.394 | -3.452 | 0.543 | 34.8 | 4.6 | 8.3 |
| C11 | 1.502 | -2.875 | 1.256 | -65.9 | -39.4 | -32.6 |
| C12 | 1.444 | -1.543 | 1.520 | 53.1 | 46.5 | 35.0 |
| H13 | -1.403 | 3.069 | -3.308 | -2.1 | 1.9 | -0.7 |
| H14 | -1.384 | 1.497 | -2.517 | -1.3 | -15.9 | 0.1 |
| H15 | -0.834 | 4.144 | -1.060 | -0.7 | 12.7 | 1.7 |
| H16 | 1.881 | 1.376 | -0.314 | 21.1 | -6.4 | -6.3 |
| H17 | 1.226 | 0.964 | 2.111 | -10.3 | 2.8 | -5.4 |
| H18 | -0.502 | 1.132 | 1.658 | 0.0 | 3.7 | -0.4 |
| H19 | -1.353 | -0.608 | -0.065 | 15.0 | -15.7 | 2.9 |
| H20 | -1.423 | -3.055 | -0.501 | 6.1 | 10.7 | 3.3 |
| H21 | 0.401 | -4.547 | 0.349 | -5.4 | 23.7 | 2.5 |
| H22 | 2.255 | -3.519 | 1.624 | 18.0 | -7.5 | 7.1 |
| H23 | 2.302 | -1.090 | 2.107 | -26.0 | -11.3 | -14.9 |